## Calculated conformers (gas phase, atoms numbered as in the SMILES, hydrogens last, from a machine-learned potential, ±0.4 kJ/mol)

### N#CCc1cccc(/C=C\Br)c1

conformer: shape | relative energy (kJ/mol)
1: C2-C3-C4-C5 -174°; C7-C8-C9-C10 -10° | 0.0
2: C2-C3-C4-C5 -79°; C7-C8-C9-C10 -151° | 1.7
3: C2-C3-C4-C5 -85°; C7-C8-C9-C10 149° | 2.4

### N#CCc1cccc(/C=C/CN)c1

1: C2-C3-C4-C5 -173°; C7-C8-C9-C10 16°; C9-C10-C11-N12 -123°; C10-C11-N12-H23 -176° | 0.0
2: C2-C3-C4-C5 -12°; C7-C8-C9-C10 167°; C9-C10-C11-N12 -125°; C10-C11-N12-H23 67° | 0.6
3: C2-C3-C4-C5 -89°; C7-C8-C9-C10 4°; C9-C10-C11-N12 -125°; C10-C11-N12-H23 -175° | 2.7
4: C2-C3-C4-C5 -85°; C7-C8-C9-C10 -166°; C9-C10-C11-N12 7°; C10-C11-N12-H23 -173° | 3.6

### N#CCc1cccc(/C=C\CN)c1

1: C2-C3-C4-C5 -153°; C7-C8-C9-C10 146°; C9-C10-C11-N12 -144°; C10-C11-N12-H23 69° | 0.0
2: C2-C3-C4-C5 -163°; C7-C8-C9-C10 142°; C9-C10-C11-N12 113°; C10-C11-N12-H23 -64° | 0.6
3: C2-C3-C4-C5 169°; C7-C8-C9-C10 38°; C9-C10-C11-N12 -106°; C10-C11-N12-H23 -66° | 4.5
4: C2-C3-C4-C5 -48°; C7-C8-C9-C10 137°; C9-C10-C11-N12 116°; C10-C11-N12-H23 -63° | 6.1
5: C2-C3-C4-C5 -76°; C7-C8-C9-C10 -143°; C9-C10-C11-N12 -105°; C10-C11-N12-H23 -70° | 6.4

### N#CCc1cccc(/C=C/N)c1

1: C2-C3-C4-C5 -169°; C7-C8-C9-C10 4°; C9-C10-N11-H20 -151° | 0.0
2: C2-C3-C4-C5 -96°; C7-C8-C9-C10 161°; C9-C10-N11-H20 150° | 1.9
3: C2-C3-C4-C5 88°; C7-C8-C9-C10 -18°; C9-C10-N11-H20 150° | 2.5
4: C2-C3-C4-C5 -73°; C7-C8-C9-C10 -18°; C9-C10-N11-H20 16° | 2.7
5: C2-C3-C4-C5 -78°; C7-C8-C9-C10 -165°; C9-C10-N11-H20 -17° | 2.9